**Computed bond dissociation enthalpy by substituent (isolated molecules, 298.15 K, machine-learned potential, ±2 kJ/mol)**

| substituent | molecule | product | bond dissociation enthalpy (kJ/mol) |
| --- | --- | --- | --- |
| nitro | O=[N+]([O-])COCOCBr | O=[N+]([O-])CO[CH]OCBr + [H] | 426 |
| acetamido | CC(=O)NCOCOCBr | CC(=O)NCO[CH]OCBr + [H] | 414 |
| acetoxy | CC(=O)OCOCOCBr | CC(=O)OCO[CH]OCBr + [H] | 422 |
| amino | NCOCOCBr | NCO[CH]OCBr + [H] | 408 |
| H | COCOCBr | CO[CH]OCBr + [H] | 412 |
| chloromethyl | ClCCOCOCBr | ClCCO[CH]OCBr + [H] | 412 |
| 4-pyridyl | BrCOCOCc1ccncc1 | BrCO[CH]OCc1ccncc1 + [H] | 412 |